Bond strengths, computed (gas phase, 298.15 K, machine-learned potential, ±0.5 kcal/mol)

COC(=O)CC#CCC(=O)OC

bond	radicals formed	bond dissociation enthalpy (kcal/mol)
C-C	CO[C]=O + [CH2]C#CCC(=O)OC	80.3
C-H	COC(=O)[CH]C#CCC(=O)OC + hydrogen atom, [H]	85.0
C-O	methyl radical, [CH3] + COC(=O)CC#CCC([O])=O	87.6
C-H	[CH2]OC(=O)CC#CCC(=O)OC + hydrogen atom, [H]	99.6
C-O	methoxy radical, C[O] + COC(=O)CC#CC[C]=O	100.0
C-C	[CH2]C(=O)OC + [C]#CCC(=O)OC	119.3

COC(=O)CC#CCC(F)(F)F

bond	radicals formed	bond dissociation enthalpy (kcal/mol)
C-C	CO[C]=O + [CH2]C#CCC(F)(F)F	80.4
C-H	COC(=O)[CH]C#CCC(F)(F)F + hydrogen atom, [H]	85.8
C-C	[CH2]C#CCC(=O)OC + F[C](F)F	88.0
C-O	methyl radical, [CH3] + [O]C(=O)CC#CCC(F)(F)F	88.2
C-H	COC(=O)CC#C[CH]C(F)(F)F + hydrogen atom, [H]	91.7
C-H	[CH2]OC(=O)CC#CCC(F)(F)F + hydrogen atom, [H]	99.8
C-O	methoxy radical, C[O] + O=[C]CC#CCC(F)(F)F	100.3
C-C	[CH2]C(=O)OC + [C]#CCC(F)(F)F	119.8
C-C	[C]#CCC(=O)OC + [CH2]C(F)(F)F	126.3
C-F	COC(=O)CC#CC[C](F)F + fluorine atom, [F]	127.8

COC(=O)CC#CCCc1ccccc1

bond	radicals formed	bond dissociation enthalpy (kcal/mol)
C-C	[CH2]C#CCC(=O)OC + benzyl radical, [CH2]c1ccccc1	68.0
C-C	CO[C]=O + [CH2]C#CCCc1ccccc1	81.3
C-H	COC(=O)[CH]C#CCCc1ccccc1 + hydrogen atom, [H]	84.2
C-O	methyl radical, [CH3] + [O]C(=O)CC#CCCc1ccccc1	87.8
C-H	COC(=O)CC#C[CH]Cc1ccccc1 + hydrogen atom, [H]	89.6
C-H	COC(=O)CC#CC[CH]c1ccccc1 + hydrogen atom, [H]	90.0
C-H	[CH2]OC(=O)CC#CCCc1ccccc1 + hydrogen atom, [H]	100.0
C-O	methoxy radical, C[O] + O=[C]CC#CCCc1ccccc1	100.3
C-C	[CH2]CC#CCC(=O)OC + phenyl radical, [c]1ccccc1	105.0
C-H	COC(=O)CC#CCCc1[c]cccc1 + hydrogen atom, [H]	112.3
C-H	COC(=O)CC#CCCc1c[c]ccc1 + hydrogen atom, [H]	112.5
C-H	COC(=O)CC#CCCc1cc[c]cc1 + hydrogen atom, [H]	112.6
C-C	[CH2]C(=O)OC + [C]#CCCc1ccccc1	119.7
C-C	[C]#CCC(=O)OC + [CH2]Cc1ccccc1	127.2

COC(=O)CC#CCN

bond	radicals formed	bond dissociation enthalpy (kcal/mol)
C-N	[CH2]C#CCC(=O)OC + amino radical, [NH2]	74.0
C-C	CO[C]=O + [CH2]C#CCN	80.1
C-H	COC(=O)CC#C[CH]N + hydrogen atom, [H]	82.1
C-H	COC(=O)[CH]C#CCN + hydrogen atom, [H]	84.5
C-O	methyl radical, [CH3] + NCC#CCC([O])=O	87.7
C-H	[CH2]OC(=O)CC#CCN + hydrogen atom, [H]	99.6
C-O	methoxy radical, C[O] + NCC#CC[C]=O	100.0
N-H	COC(=O)CC#CC[NH] + hydrogen atom, [H]	101.1
C-C	[C]#CCC(=O)OC + [CH2]N	117.5
C-C	[CH2]C(=O)OC + [C]#CCN	118.2